# Electron affinities of radicals (calculated, isolated molecules, 298.15 K, machine-learned potential, ±0.7 kcal/mol)

radical: anion; electron affinity (kcal/mol)
NS(=O)(=O)[C]1CC(S(N)(=O)=O)CCC1CCC1CCCC1: NS(=O)(=O)[C-]1CC(S(N)(=O)=O)CCC1CCC1CCCC1; 49.4
NS(=O)(=O)[C]1CCC(CCC2CCCC2)C(S(N)(=O)=O)C1: NS(=O)(=O)[C-]1CCC(CCC2CCCC2)C(S(N)(=O)=O)C1; 49.9
[NH]N=Cc1ccc([N+](=O)[O-])cc1: [NH-]N=Cc1ccc([N+](=O)[O-])cc1; 60.1
[NH]S(=O)(=O)C1CCC(CCC2CCCC2)C(S(N)(=O)=O)C1: [NH-]S(=O)(=O)C1CCC(CCC2CCCC2)C(S(N)(=O)=O)C1; 81.5
[NH]S(=O)(=O)C1CC(S(N)(=O)=O)CCC1CCC1CCCC1: [NH-]S(=O)(=O)C1CC(S(N)(=O)=O)CCC1CCC1CCCC1; 84.4